Isomers of C12H12ClN, calculated (isolated molecules, 298.15 K, from a machine-learned potential, ±3 kJ/mol)

isomer: relative enthalpy (kJ/mol)
- N[C@H]1C=C[C@H](c2ccc(Cl)cc2)C=C1: 26
- N#CC[C@@H]1CC[C@H]1c1ccc(Cl)cc1: 16
- N#Cc1ccc([C@@H]2CC[C@H]2CCl)cc1: 14
- Nc1ccc([C@H]2C=C[C@@H](Cl)C=C2)cc1: 0